# Geometry and vibrations of O=C/C=C\c1cccc(C2CCC2)c1, C13H14O (computed, isolated molecules, Å, at the energy minimum)

Vibrational wavenumbers, cm⁻¹: 32, 43, 66, 110, 122, 164, 177, 244, 275, 312, 340, 378, 430, 464, 534, 556, 578, 655, 702, 720, 739, 773, 793, 819, 839, 912, 917, 932, 938, 954, 958, 997, 1007, 1014, 1027, 1034, 1043, 1091, 1108, 1138, 1184, 1190, 1205, 1227, 1242, 1255, 1260, 1261, 1278, 1286, 1322, 1346, 1374, 1389, 1446, 1476, 1485, 1493, 1520, 1521, 1625, 1650, 1663, 1733, 2975, 3056, 3061, 3066, 3070, 3118, 3123, 3136, 3148, 3173, 3175, 3182, 3188, 3201
Zero-point energy: 147.3 kcal/mol
Entropy at 298.15 K (vibrations below 60 cm^-1 counted as 60): 470.0 J/(mol K)
Rotational constants (GHz): 1.055, 0.394, 0.308

28
C13H14O
O 0.012 3.501 3.315
C 0.483 2.931 2.352
C 1.015 3.648 1.186
C 1.420 3.066 0.044
C 1.280 1.651 -0.327
C 2.325 1.016 -1.004
C 2.219 -0.323 -1.353
C 1.063 -1.035 -1.055
C -0.010 -0.416 -0.412
C -1.267 -1.166 -0.102
C -1.972 -2.005 -1.198
C -2.354 -3.025 -0.104
C -1.199 -2.460 0.749
C 0.115 0.926 -0.059
H 0.565 1.833 2.337
H 1.129 4.716 1.319
H 1.908 3.694 -0.695
H 3.224 1.571 -1.240
H 3.037 -0.812 -1.863
H 0.992 -2.077 -1.339
H -1.993 -0.484 0.346
H -1.242 -2.427 -1.889
H -2.765 -1.525 -1.766
H -3.321 -2.784 0.336
H -2.332 -4.081 -0.360
H -1.339 -2.364 1.823
H -0.269 -2.995 0.554
H -0.724 1.427 0.407